Relaxed molecules, calculated positions (Å). Atoms in no particular order

| atom | x (Å) | y (Å) | z (Å) |
| --- | --- | --- | --- |
| N1 | 3.636 | 1.490 | -1.541 |
| H2 | 0.355 | -0.703 | -1.353 |
| C3 | 1.594 | 0.750 | -0.530 |
| C4 | -2.574 | -0.647 | 1.642 |
| C5 | 0.496 | -0.018 | -0.524 |
| O6 | 2.441 | -0.126 | -2.574 |
| H7 | 3.754 | 2.101 | -0.758 |
| H8 | -4.334 | -1.468 | 2.256 |
| H9 | -3.744 | -2.112 | 0.761 |
| H10 | 4.343 | 1.451 | -2.250 |
| C11 | 2.573 | 0.646 | -1.642 |
| H12 | 1.781 | 1.453 | 0.274 |
| C13 | -0.497 | 0.025 | 0.525 |
| N14 | -3.645 | -1.478 | 1.529 |
| H15 | -1.787 | -1.438 | -0.283 |
| H16 | -0.356 | 0.706 | 1.356 |
| C17 | -1.597 | -0.743 | 0.526 |
| O18 | -2.435 | 0.111 | 2.584 |

SMILES: NC(=O)/C=C/C=C/C(N)=O

---

| atom | x (Å) | y (Å) | z (Å) |
| --- | --- | --- | --- |
| C1 | -0.629 | 0.409 | -1.624 |
| H2 | 0.317 | -2.316 | 1.139 |
| C3 | -0.943 | -0.559 | 0.656 |
| H4 | 0.636 | 2.609 | 3.530 |
| H5 | 1.175 | -0.023 | 0.814 |
| C6 | 0.287 | -0.115 | 1.423 |
| H7 | -0.744 | 0.710 | 3.148 |
| C8 | 2.096 | 2.267 | 1.922 |
| C9 | -0.663 | -0.959 | -3.588 |
| H10 | 2.581 | 1.393 | 1.501 |
| Cl11 | 1.654 | 3.308 | 0.514 |
| C12 | 0.897 | 1.925 | 2.734 |
| C13 | 0.118 | 0.861 | 2.507 |
| C14 | -0.962 | -1.960 | -1.433 |
| C15 | -0.259 | -1.515 | 1.579 |
| H16 | -0.370 | 1.164 | -3.624 |
| C17 | -0.873 | -2.091 | -2.815 |
| H18 | -0.741 | -1.756 | 2.515 |
| H19 | 2.823 | 2.837 | 2.491 |
| Cl20 | -0.542 | -1.112 | -5.310 |
| C21 | -0.842 | -0.714 | -0.822 |
| C22 | -0.542 | 0.295 | -3.004 |
| H23 | -0.513 | 1.380 | -1.158 |
| H24 | -1.875 | -0.139 | 1.014 |
| H25 | -1.125 | -2.839 | -0.824 |
| H26 | -0.960 | -3.058 | -3.289 |

SMILES: ClC/C=C\[C@H]1C[C@@H]1c1ccc(Cl)cc1

---

| atom | x (Å) | y (Å) | z (Å) |
| --- | --- | --- | --- |
| O1 | -1.055 | 2.274 | 1.652 |
| N2 | -3.316 | 0.323 | -0.150 |
| O3 | -0.653 | 2.621 | -0.621 |
| H4 | 0.914 | -1.424 | 2.137 |
| H5 | -2.087 | -1.142 | -1.134 |
| C6 | -2.092 | -0.085 | -0.838 |
| H7 | 4.117 | -0.792 | -0.275 |
| H8 | 2.869 | -1.606 | -1.241 |
| H9 | -2.007 | 0.508 | -1.750 |
| H10 | 1.522 | -2.433 | 0.808 |
| H11 | -4.109 | 0.296 | -0.776 |
| H12 | 2.641 | -1.714 | 1.985 |
| H13 | -1.225 | 1.607 | 2.317 |
| C14 | -0.879 | 0.205 | 0.046 |
| P15 | 1.906 | -0.038 | 0.390 |
| C16 | 1.724 | -1.551 | 1.420 |
| H17 | -3.523 | -0.319 | 0.604 |
| H18 | -0.675 | 3.531 | -0.319 |
| B19 | -0.871 | 1.750 | 0.405 |
| C20 | 3.167 | -0.657 | -0.792 |
| H21 | 3.317 | 0.077 | -1.583 |
| H22 | -0.987 | -0.396 | 0.958 |
| C23 | 0.410 | -0.215 | -0.671 |
| H24 | 0.338 | -1.248 | -1.030 |
| H25 | 0.557 | 0.429 | -1.543 |

SMILES: CP(C)C[C@H](CN)B(O)O